Computed conformers (gas phase, atoms numbered as in the SMILES, hydrogens last, ±0.4 kJ/mol)

CO/C(CCF)=N\CCC(C)=O:

conformer: shape | energy above the lowest (kJ/mol)
1: C1-O2-C3-C4 1°; O2-C3-C4-C5 -180°; C3-C4-C5-F6 180°; C3-N7-C8-C9 177°; N7-C8-C9-C10 -62° | 0.00
2: C1-O2-C3-C4 2°; O2-C3-C4-C5 179°; C3-C4-C5-F6 179°; C3-N7-C8-C9 -82°; N7-C8-C9-C10 -50° | 1.14
3: C1-O2-C3-C4 11°; O2-C3-C4-C5 179°; C3-C4-C5-F6 180°; C3-N7-C8-C9 -85°; N7-C8-C9-C10 -175° | 2.89
4: C1-O2-C3-C4 3°; O2-C3-C4-C5 -101°; C3-C4-C5-F6 65°; C3-N7-C8-C9 -83°; N7-C8-C9-C10 -51° | 5.73

CO/C(CCF)=N\CCN:

1: C1-O2-C3-C4 -4°; O2-C3-C4-C5 -178°; C3-C4-C5-F6 180°; C3-N7-C8-C9 113°; N7-C8-C9-N10 -63° | 0.00
2: C1-O2-C3-C4 -3°; O2-C3-C4-C5 -96°; C3-C4-C5-F6 66°; C3-N7-C8-C9 179°; N7-C8-C9-N10 62° | 0.98
3: C1-O2-C3-C4 4°; O2-C3-C4-C5 -179°; C3-C4-C5-F6 179°; C3-N7-C8-C9 -89°; N7-C8-C9-N10 -60° | 1.35
4: C1-O2-C3-C4 4°; O2-C3-C4-C5 -180°; C3-C4-C5-F6 180°; C3-N7-C8-C9 -87°; N7-C8-C9-N10 -177° | 3.77
5: C1-O2-C3-C4 4°; O2-C3-C4-C5 -101°; C3-C4-C5-F6 66°; C3-N7-C8-C9 -106°; N7-C8-C9-N10 63° | 4.75

CO/C(CCF)=N/CS:

1: C1-O2-C3-C4 176°; O2-C3-C4-C5 -79°; C3-C4-C5-F6 -66°; C3-N7-C8-S9 -114°; N7-C8-S9-H19 72° | 0.00
2: C1-O2-C3-C4 -180°; O2-C3-C4-C5 -11°; C3-C4-C5-F6 -179°; C3-N7-C8-S9 -85°; N7-C8-S9-H19 -58° | 0.74
3: C1-O2-C3-C4 -178°; O2-C3-C4-C5 78°; C3-C4-C5-F6 65°; C3-N7-C8-S9 -88°; N7-C8-S9-H19 -178° | 2.25
4: C1-O2-C3-C4 178°; O2-C3-C4-C5 -78°; C3-C4-C5-F6 70°; C3-N7-C8-S9 -79°; N7-C8-S9-H19 -57° | 5.23
5: C1-O2-C3-C4 -178°; O2-C3-C4-C5 82°; C3-C4-C5-F6 -179°; C3-N7-C8-S9 -88°; N7-C8-S9-H19 -177° | 6.25

CO/C(CCF)=N\C[S@](C)=O:

1: C1-O2-C3-C4 37°; O2-C3-C4-C5 172°; C3-C4-C5-F6 -180°; C3-N7-C8-S9 82°; N7-C8-S9-C10 65° | 0.00
2: C1-O2-C3-C4 -39°; O2-C3-C4-C5 -172°; C3-C4-C5-F6 179°; C3-N7-C8-S9 -88°; N7-C8-S9-C10 170° | 7.90
3: C1-O2-C3-C4 -1°; O2-C3-C4-C5 -179°; C3-C4-C5-F6 -179°; C3-N7-C8-S9 -84°; N7-C8-S9-C10 -67° | 8.19
4: C1-O2-C3-C4 -1°; O2-C3-C4-C5 179°; C3-C4-C5-F6 -180°; C3-N7-C8-S9 -178°; N7-C8-S9-C10 -65° | 9.39
5: C1-O2-C3-C4 -3°; O2-C3-C4-C5 -96°; C3-C4-C5-F6 65°; C3-N7-C8-S9 -85°; N7-C8-S9-C10 -67° | 11.74